**Computed conformers (gas phase, atoms numbered as in the SMILES, hydrogens last, from a machine-learned potential, ±0.1 kcal/mol)**

O[C@@H]1C[C@@H](CCc2ccccc2)C[C@@](OC(F)(F)F)(C(F)(F)F)C1

conformer  shape                                                                                                                                                                                                        energy above the lowest (kcal/mol)
1          H25-O1-C2-C3 81°; C3-C4-C5-C6 -69°; C4-C5-C6-C7 -61°; C5-C6-C7-C8 99°; C13-C14-O15-C16 64°; O1 on C2 axial; C5 on C4 equatorial; O15 on C14 axial; C20 on C14 equatorial; hydrogen bond O1-H···O15 2.07 Å    0.00
2          H25-O1-C2-C3 63°; C3-C4-C5-C6 -175°; C4-C5-C6-C7 176°; C5-C6-C7-C8 89°; C13-C14-O15-C16 169°; O1 on C2 axial; C5 on C4 equatorial; O15 on C14 axial; C20 on C14 equatorial; hydrogen bond O1-H···O15 2.25 Å  1.93
3          H25-O1-C2-C3 64°; C3-C4-C5-C6 -61°; C4-C5-C6-C7 -175°; C5-C6-C7-C8 97°; C13-C14-O15-C16 169°; O1 on C2 axial; C5 on C4 equatorial; O15 on C14 axial; C20 on C14 equatorial; hydrogen bond O1-H···O15 2.25 Å  1.98
4          H25-O1-C2-C3 -46°; C3-C4-C5-C6 -94°; C4-C5-C6-C7 54°; C5-C6-C7-C8 78°; C13-C14-O15-C16 177°; O1 on C2 axial; C5 on C4 equatorial; O15 on C14 axial; C20 on C14 equatorial                                    2.01
5          H25-O1-C2-C3 176°; C3-C4-C5-C6 77°; C4-C5-C6-C7 -63°; C5-C6-C7-C8 116°; C13-C14-O15-C16 179°; O1 on C2 axial; C5 on C4 equatorial; O15 on C14 axial; C20 on C14 equatorial                                   2.89

O[C@@H]1C[C@@H](CCc2ccccc2)C[C@](OC(F)(F)F)(C(F)(F)F)C1

conformer  shape                                                                                                                                                                        energy above the lowest (kcal/mol)
1          H25-O1-C2-C3 -170°; C3-C4-C5-C6 -171°; C4-C5-C6-C7 58°; C5-C6-C7-C8 -111°; C13-C14-O15-C16 -63°                                                                              0.00
2          H25-O1-C2-C3 70°; C3-C4-C5-C6 -153°; C4-C5-C6-C7 -64°; C5-C6-C7-C8 106°; C13-C14-O15-C16 -64°; O1 on C2 axial; C5 on C4 equatorial; O15 on C14 equatorial; C20 on C14 axial  0.20
3          H25-O1-C2-C3 -61°; C3-C4-C5-C6 -62°; C4-C5-C6-C7 -61°; C5-C6-C7-C8 106°; C13-C14-O15-C16 -63°                                                                                0.52
4          H25-O1-C2-C3 60°; C3-C4-C5-C6 -178°; C4-C5-C6-C7 55°; C5-C6-C7-C8 65°; C13-C14-O15-C16 -177°                                                                                 0.58
5          H25-O1-C2-C3 -69°; C3-C4-C5-C6 -68°; C4-C5-C6-C7 -175°; C5-C6-C7-C8 86°; C13-C14-O15-C16 -177°                                                                               0.72

O[C@@H]1C[C@H](CCc2ccccc2)C[C@@](OC(F)(F)F)(C(F)(F)F)C1

conformer  shape                                                                                                                                                                            energy above the lowest (kcal/mol)
1          H25-O1-C2-C3 -65°; C3-C4-C5-C6 62°; C4-C5-C6-C7 54°; C5-C6-C7-C8 -116°; C13-C14-O15-C16 -33°; O1 on C2 equatorial; C5 on C4 equatorial; O15 on C14 equatorial; C20 on C14 axial  0.00
2          H25-O1-C2-C3 -65°; C3-C4-C5-C6 64°; C4-C5-C6-C7 176°; C5-C6-C7-C8 87°; C13-C14-O15-C16 -93°; O1 on C2 equatorial; C5 on C4 equatorial; O15 on C14 equatorial; C20 on C14 axial   0.60
3          H25-O1-C2-C3 -59°; C3-C4-C5-C6 90°; C4-C5-C6-C7 -58°; C5-C6-C7-C8 -75°; C13-C14-O15-C16 -33°; O1 on C2 equatorial; C5 on C4 equatorial; O15 on C14 equatorial; C20 on C14 axial  0.69
4          H25-O1-C2-C3 -173°; C3-C4-C5-C6 153°; C4-C5-C6-C7 63°; C5-C6-C7-C8 71°; C13-C14-O15-C16 -2°; O1 on C2 equatorial; C5 on C4 equatorial; O15 on C14 equatorial; C20 on C14 axial   0.90
5          H25-O1-C2-C3 58°; C3-C4-C5-C6 175°; C4-C5-C6-C7 -56°; C5-C6-C7-C8 107°; C13-C14-O15-C16 65°; O1 on C2 equatorial; C5 on C4 equatorial; O15 on C14 equatorial; C20 on C14 axial   1.17

CC(=O)c1cccc(OCC(N)=O)c1

conformer  shape                                                                                               energy above the lowest (kcal/mol)
1          C1-C2-C4-C5 0°; C7-C8-O9-C10 179°; C8-O9-C10-C11 180°; O9-C10-C11-N12 0°; C10-C11-N12-H23 -179°     0.00
2          C1-C2-C4-C5 180°; C7-C8-O9-C10 173°; C8-O9-C10-C11 76°; O9-C10-C11-N12 26°; C10-C11-N12-H23 -8°     0.19
3          C1-C2-C4-C5 0°; C7-C8-O9-C10 -1°; C8-O9-C10-C11 -180°; O9-C10-C11-N12 0°; C10-C11-N12-H23 -1°       0.35
4          C1-C2-C4-C5 -1°; C7-C8-O9-C10 172°; C8-O9-C10-C11 81°; O9-C10-C11-N12 15°; C10-C11-N12-H23 -5°      0.56
5          C1-C2-C4-C5 180°; C7-C8-O9-C10 178°; C8-O9-C10-C11 179°; O9-C10-C11-N12 -2°; C10-C11-N12-H23 -180°  0.71